Reaction enthalpies from bond strengths, computed (isolated molecules, 298.15 K, bond dissociation enthalpies in kcal/mol, ±0.5 kcal/mol):

CCCC(O)(C#N)CC + OO (hydrogen peroxide) -> CO (methanol) + CCC(O)(C#N)CCO: ΔH -49.2 kcal/mol
  broken: C-C in CCCC(O)(C#N)CC 88.5, O-O in OO (hydrogen peroxide) 50.1
  formed: C-O in CO (methanol) 91.8, C-O in CCC(O)(C#N)CCO 96.0

COCC(C)(O)C#N + F (hydrogen fluoride) -> CF (fluoromethane) + CC(O)(C#N)CO: ΔH 3.4 kcal/mol
  broken: C-O in COCC(C)(O)C#N 85.1, F-H in F (hydrogen fluoride) 136.3
  formed: C-F in CF (fluoromethane) 110.3, O-H in CC(O)(C#N)CO 107.7

CS(=O)CC(O)C#N + C (methane) -> CS(=O)CC(C)(O)C#N + [H][H] (hydrogen): ΔH 7.2 kcal/mol
  broken: C-H in CS(=O)CC(O)C#N 81.8, C-H in C (methane) 104.7
  formed: C-C in CS(=O)CC(C)(O)C#N 75.2, H-H in [H][H] (hydrogen) 104.1

CSCC(O)C#N + OO (hydrogen peroxide) -> CSCO + N#CC(O)O: ΔH -52.7 kcal/mol
  broken: C-C in CSCC(O)C#N 71.9, O-O in OO (hydrogen peroxide) 50.1
  formed: C-O in CSCO 88.1, C-O in N#CC(O)O 86.6

N#CC(O)(CO)C1CO1 + CCl (chloromethane) -> C (methane) + N#CC(O)(CO)C1OC1Cl: ΔH -3.8 kcal/mol
  broken: H-C in N#CC(O)(CO)C1CO1 104.8, C-Cl in CCl (chloromethane) 83.6
  formed: H-C in C (methane) 104.7, C-Cl in N#CC(O)(CO)C1OC1Cl 87.5